# Conformers (calculated, isolated molecules, atoms numbered as in the SMILES, hydrogens last, ±0.1 kcal/mol)

## CSCc1ncsc1C(=O)N[C@@H]1[C@H](N)[C@H]1Oc1ccccc1

conformer: shape | ΔE (kcal/mol)
- 1: C1-S2-C3-C4 71°; S2-C3-C4-N5 79°; S7-C8-C9-O10 169°; C8-C9-N11-C12 -178°; C9-N11-C12-C13 172° | 0.00
- 2: C1-S2-C3-C4 -52°; S2-C3-C4-N5 99°; S7-C8-C9-O10 27°; C8-C9-N11-C12 -173°; C9-N11-C12-C13 142° | 0.16
- 3: C1-S2-C3-C4 174°; S2-C3-C4-N5 99°; S7-C8-C9-O10 20°; C8-C9-N11-C12 177°; C9-N11-C12-C13 -65° | 0.29
- 4: C1-S2-C3-C4 -51°; S2-C3-C4-N5 103°; S7-C8-C9-O10 20°; C8-C9-N11-C12 176°; C9-N11-C12-C13 135° | 1.99
- 5: C1-S2-C3-C4 72°; S2-C3-C4-N5 -93°; S7-C8-C9-O10 -177°; C8-C9-N11-C12 -179°; C9-N11-C12-C13 179° | 2.81

## CSc1[nH]c(N(C)B(O)O)nc1CO

- 1: C1-S2-C3-N4 85°; N4-C5-N6-C7 178°; C5-N6-B8-O9 6°; N6-B8-O9-H22 -180°; N6-B8-O10-H23 4°; hydrogen bond N4-H···O9 2.02 Å | 0.00
- 2: C1-S2-C3-N4 97°; N4-C5-N6-C7 -157°; C5-N6-B8-O9 5°; N6-B8-O9-H22 16°; N6-B8-O10-H23 -177° | 1.37
- 3: C1-S2-C3-N4 97°; N4-C5-N6-C7 180°; C5-N6-B8-O9 -1°; N6-B8-O9-H22 179°; N6-B8-O10-H23 179°; hydrogen bond N4-H···O9 2.04 Å | 1.77
- 4: C1-S2-C3-N4 82°; N4-C5-N6-C7 -180°; C5-N6-B8-O9 -1°; N6-B8-O9-H22 179°; N6-B8-O10-H23 180°; hydrogen bond N4-H···O9 2.04 Å | 3.09

## CSc1[nH]c(N(C)C#N)nc1S(=O)(=O)[C@@H](N)/C=C/c1nc(F)c[nH]1

- 1: C1-S2-C3-N4 110°; N4-C5-N6-C7 167°; N10-C11-S12-O13 -155°; C11-S12-C15-N16 177°; S12-C15-N16-H33 60° | 0.00
- 2: C1-S2-C3-N4 120°; N4-C5-N6-C7 176°; N10-C11-S12-O13 -45°; C11-S12-C15-N16 -81°; S12-C15-N16-H33 -60° | 0.19
- 3: C1-S2-C3-N4 104°; N4-C5-N6-C7 175°; N10-C11-S12-O13 -128°; C11-S12-C15-N16 -68°; S12-C15-N16-H33 -48° | 2.02
- 4: C1-S2-C3-N4 112°; N4-C5-N6-C7 178°; N10-C11-S12-O13 -39°; C11-S12-C15-N16 64°; S12-C15-N16-H33 -69° | 2.41
- 5: C1-S2-C3-N4 111°; N4-C5-N6-C7 -174°; N10-C11-S12-O13 -37°; C11-S12-C15-N16 64°; S12-C15-N16-H33 -68° | 2.43

## CSc1[nH]ccc1NC(=O)c1[nH]cnc1CCc1cccnn1

- 1: C1-S2-C3-N4 -87°; C6-C7-N8-C9 -10°; C7-N8-C9-O10 7°; N8-C9-C11-N12 -163°; N14-C15-C16-C17 63°; hydrogen bond N8-H···N23 2.08 Å | 0.00
- 2: C1-S2-C3-N4 -94°; C6-C7-N8-C9 -4°; C7-N8-C9-O10 0°; N8-C9-C11-N12 173°; N14-C15-C16-C17 7° | 3.64
- 3: C1-S2-C3-N4 -90°; C6-C7-N8-C9 2°; C7-N8-C9-O10 2°; N8-C9-C11-N12 -178°; N14-C15-C16-C17 -102° | 5.67
- 4: C1-S2-C3-N4 -75°; C6-C7-N8-C9 -18°; C7-N8-C9-O10 2°; N8-C9-C11-N12 175°; N14-C15-C16-C17 83° | 6.20

## CSc1[nH]cnc1CN

- 1: C1-S2-C3-N4 -94°; N6-C7-C8-N9 -56°; C7-C8-N9-H17 54° | 0.00
- 2: C1-S2-C3-N4 -91°; N6-C7-C8-N9 59°; C7-C8-N9-H17 60° | 0.19
- 3: C1-S2-C3-N4 97°; N6-C7-C8-N9 -155°; C7-C8-N9-H17 -68° | 1.23

## CSc1[nH]cnc1N(CSc1conn1)c1ccncc1

- 1: C1-S2-C3-N4 -124°; N6-C7-N8-C9 41°; C7-N8-C9-S10 79°; N8-C9-S10-C11 -80°; C9-S10-C11-C12 -83° | 0.00
- 2: C1-S2-C3-N4 75°; N6-C7-N8-C9 -120°; C7-N8-C9-S10 90°; N8-C9-S10-C11 -58°; C9-S10-C11-C12 114° | 0.21
- 3: C1-S2-C3-N4 100°; N6-C7-N8-C9 108°; C7-N8-C9-S10 -55°; N8-C9-S10-C11 -64°; C9-S10-C11-C12 82° | 2.49